## Calculated conformers (gas phase, atoms numbered as in the SMILES, hydrogens last, ±0.1 kcal/mol)

### C1=C([C@@H]2CO2)C1

| conformer | shape | energy above the lowest (kcal/mol) |
| --- | --- | --- |
| 1 | C1-C2-C3-C4 -149° | 0.00 |
| 2 | C1-C2-C3-C4 66° | 0.87 |

### O=CCNc1cccc(Cc2ccccc2)c1

| conformer | shape | energy above the lowest (kcal/mol) |
| --- | --- | --- |
| 1 | O1-C2-C3-N4 7°; C2-C3-N4-C5 -162°; C3-N4-C5-C6 164°; C8-C9-C10-C11 132°; C9-C10-C11-C12 -56° | 0.00 |
| 2 | O1-C2-C3-N4 -7°; C2-C3-N4-C5 161°; C3-N4-C5-C6 -164°; C8-C9-C10-C11 -121°; C9-C10-C11-C12 -123° | 0.06 |
| 3 | O1-C2-C3-N4 -6°; C2-C3-N4-C5 160°; C3-N4-C5-C6 20°; C8-C9-C10-C11 64°; C9-C10-C11-C12 61° | 0.38 |
| 4 | O1-C2-C3-N4 -6°; C2-C3-N4-C5 161°; C3-N4-C5-C6 18°; C8-C9-C10-C11 -66°; C9-C10-C11-C12 -66° | 0.44 |
| 5 | O1-C2-C3-N4 6°; C2-C3-N4-C5 -162°; C3-N4-C5-C6 163°; C8-C9-C10-C11 -41°; C9-C10-C11-C12 114° | 0.59 |

### CSc1cccc(C(=O)OCC=O)c1

| conformer | shape | energy above the lowest (kcal/mol) |
| --- | --- | --- |
| 1 | C1-S2-C3-C4 -176°; C6-C7-C8-O9 -180°; C7-C8-O10-C11 176°; C8-O10-C11-C12 -75°; O10-C11-C12-O13 0° | 0.00 |
| 2 | C1-S2-C3-C4 -178°; C6-C7-C8-O9 6°; C7-C8-O10-C11 -175°; C8-O10-C11-C12 76°; O10-C11-C12-O13 2° | 0.25 |
| 3 | C1-S2-C3-C4 -179°; C6-C7-C8-O9 1°; C7-C8-O10-C11 -176°; C8-O10-C11-C12 74°; O10-C11-C12-O13 4° | 0.26 |
| 4 | C1-S2-C3-C4 -1°; C6-C7-C8-O9 1°; C7-C8-O10-C11 -176°; C8-O10-C11-C12 75°; O10-C11-C12-O13 1° | 0.55 |
| 5 | C1-S2-C3-C4 -179°; C6-C7-C8-O9 0°; C7-C8-O10-C11 -180°; C8-O10-C11-C12 -178°; O10-C11-C12-O13 1° | 0.94 |

### C=C[C@@H](S/C=C/S(C)(=O)=O)C(C)C

| conformer | shape | energy above the lowest (kcal/mol) |
| --- | --- | --- |
| 1 | C1-C2-C3-S4 112°; C2-C3-S4-C5 -60°; C3-S4-C5-C6 -176°; C5-C6-S7-C8 109°; C2-C3-C11-C12 55° | 0.00 |
| 2 | C1-C2-C3-S4 115°; C2-C3-S4-C5 -67°; C3-S4-C5-C6 -176°; C5-C6-S7-C8 111°; C2-C3-C11-C12 169° | 0.64 |
| 3 | C1-C2-C3-S4 115°; C2-C3-S4-C5 -66°; C3-S4-C5-C6 -180°; C5-C6-S7-C8 -112°; C2-C3-C11-C12 169° | 0.82 |
| 4 | C1-C2-C3-S4 -130°; C2-C3-S4-C5 50°; C3-S4-C5-C6 170°; C5-C6-S7-C8 -110°; C2-C3-C11-C12 161° | 1.58 |
| 5 | C1-C2-C3-S4 -11°; C2-C3-S4-C5 -67°; C3-S4-C5-C6 180°; C5-C6-S7-C8 111°; C2-C3-C11-C12 62° | 1.89 |